# Computed electron affinities of radicals (isolated molecules, 298.15 K, machine-learned potential, ±0.4 kcal/mol)

{"radical": "[S]C1CC(Br)CO1", "anion": "[S-]C1CC(Br)CO1", "electron_affinity_kcal_per_mol": 60.0}